Computed acidities (isolated molecules, 298.15 K, ±0.02 eV)

COOC(C)CCS:

ion formed: atom | deprotonation enthalpy (eV)
COOC(C)CC[S-]: S | 15.220

COP(=O)(OC)C(C)CCC#N:

COP(=O)(OC)C(C)C[CH-]C#N: C | 15.924